**Computed reaction enthalpies from bond strengths (isolated molecules, 298.15 K, bond dissociation enthalpies in kJ/mol, from a machine-learned potential, ±2 kJ/mol)**

CC(=O)CC(C)C=O + C (methane) -> CCC(C=O)CC(C)=O + [H][H] (hydrogen); broken C-H in CC(=O)CC(C)C=O 425.2, C-H in C (methane) 438.0; formed C-C in CCC(C=O)CC(C)=O 373.5, H-H in [H][H] (hydrogen) 435.4; ΔH 863.2 - 808.9 = 54.3 kJ/mol

OCCC(F)Cl + OO (hydrogen peroxide) -> O (water) + OOCCC(F)Cl; broken H-O in OCCC(F)Cl 442.4, O-O in OO (hydrogen peroxide) 209.5; formed H-O in O (water) 496.4, O-O in OOCCC(F)Cl 186.9; ΔH 651.9 - 683.3 = -31.4 kJ/mol

C#Cc1cnon1 + OO (hydrogen peroxide) -> Oc1cnon1 + C#CO (hydroxyacetylene); broken C-C in C#Cc1cnon1 601.5, O-O in OO (hydrogen peroxide) 209.5; formed C-O in Oc1cnon1 494.1, C-O in C#CO (hydroxyacetylene) 512.3; ΔH 811.0 - 1006.4 = -195.4 kJ/mol